Enthalpies of isomers (computed, isolated molecules, 298.15 K)

C6H9BrO3 (±1.9 kJ/mol)

isomer	enthalpy above the lowest of these (kJ/mol)
COC[C@@H](O)/C=C/C(=O)Br	172.8
CC(=O)[C@@H](Br)CCC(=O)O	0.0
O=C(OCBr)[C@@H](O)C1CC1	153.8
O=C(Br)CCC(=O)CCO	62.8
CC(=O)O[C@@H](CBr)CC=O	56.6
C[C@@H](CC=O)OC(=O)CBr	72.6
O=C(C[C@@H]1CO1)C[C@H](O)Br	188.8
COC(=O)[C@@H]1C[C@@H](Br)CO1	97.3

C8H18N2O3S (±1 kJ/mol)

isomer	enthalpy above the lowest of these (kJ/mol)
CS(=O)(=O)C[C@@]1(NO)CCCC[C@@H]1N	0.0
CS(=O)(=O)C[C@@]1(NO)CCCC[C@H]1N	4.3

C9H7BN2O5 (±3 kJ/mol)

isomer	enthalpy above the lowest of these (kJ/mol)
O=C(c1nnco1)c1c(O)cccc1B(O)O	0.0
O=[N+]([O-])c1ccc(-c2cc(B(O)O)no2)cc1	261.9

C8H14OS (±1.9 kJ/mol)

isomer	enthalpy above the lowest of these (kJ/mol)
CS[C@@H]1CCC[C@H]1C(C)=O	32.0
C=C[C@@H]1CC[C@@H](S)[C@H](O)C1	61.8
CC(=O)[C@@H]1CCCC[C@H]1S	0.0
CC(=O)[C@@H]1CCC[C@H](S)C1	3.4
CS[C@@H]1CCC[C@@H](C=O)C1	40.2
CC(=O)[C@H]1CC[C@H](S)CC1	3.5
CS[C@@H]1C[C@@H]1/C=C/CCO	185.3
CS[C@@H]1CCCC[C@H]1C=O	42.0